Bonds broken and formed, calculated (isolated molecules, 298.15 K, bond dissociation enthalpies in kcal/mol, ±0.5 kcal/mol):

CC(CN)c1ccc(F)cc1 + Cl -> NCCl + CCc1ccc(F)cc1; broken C-C in CC(CN)c1ccc(F)cc1 70.1, Cl-H in Cl 103.0; formed C-Cl in NCCl 81.9, C-H in CCc1ccc(F)cc1 87.5; ΔH 173.1 - 169.4 = 3.7 kcal/mol

CC(CN)c1ccco1 + ClCl -> Cl + CC(c1ccco1)C(N)Cl; broken H-C in CC(CN)c1ccco1 92.5, Cl-Cl in ClCl 57.8; formed H-Cl in Cl 103.0, C-Cl in CC(c1ccco1)C(N)Cl 82.1; ΔH 150.3 - 185.1 = -34.8 kcal/mol

CC([SiH3])CN + ClCl -> Cl + CC([SiH3])(Cl)CN; broken H-C in CC([SiH3])CN 93.6, Cl-Cl in ClCl 57.8; formed H-Cl in Cl 103.0, C-Cl in CC([SiH3])(Cl)CN 81.1; ΔH 151.4 - 184.1 = -32.7 kcal/mol

CCC(CN)CC(N)=O + N -> NC(N)=O + CCC(C)CN; broken C-C in CCC(CN)CC(N)=O 88.9, N-H in N 107.2; formed C-N in NC(N)=O 96.9, C-H in CCC(C)CN 101.2; ΔH 196.1 - 198.1 = -2.0 kcal/mol

CCC(Cl)CN + F -> CCC(F)Cl + CN; broken C-C in CCC(Cl)CN 82.2, F-H in F 136.3; formed C-F in CCC(F)Cl 112.4, C-H in CN 92.7; ΔH 218.5 - 205.1 = 13.4 kcal/mol